A relaxed molecule: calculated positions (Å); atoms in the order of the SMILES, hydrogens last

C=C/C=C(/C(=O)Cl)C(F)(F)F

15
C=C/C=C(/C(=O)Cl)C(F)(F)F
C 0.785 1.552 2.231
C 0.635 1.196 0.948
C -0.057 -0.037 0.627
C -0.329 -0.613 -0.561
C -1.044 -1.908 -0.659
O -1.277 -2.479 -1.673
Cl -1.573 -2.628 0.888
C 0.046 -0.063 -1.917
F 0.666 1.120 -1.838
F 0.870 -0.889 -2.562
F -1.033 0.116 -2.679
H 0.395 0.938 3.033
H 1.297 2.462 2.504
H 1.030 1.819 0.164
H -0.410 -0.585 1.492

Bonds of each atom but hydrogen, with their lengths:
C1: C2 1.340, H12 1.083, H13 1.079
C2: C1 1.340, C3 1.450, H14 1.076
C3: C2 1.450, C4 1.348, H15 1.083
C4: C3 1.348, C5 1.483, C8 1.511
C5: C4 1.483, O6 1.187, Cl7 1.786
O6: C5 1.187
Cl7: C5 1.786
C8: C4 1.511, F9 1.338, F10 1.333, F11 1.333
F9: C8 1.338
F10: C8 1.333
F11: C8 1.333

C3=C4 E: C2 and C5 on opposite sides